**Conformers, computed (gas phase, atoms numbered as in the SMILES, hydrogens last, ±0.1 kcal/mol)**

FC(F)(F)c1ccc(/C=C/C=C\C=C\S)cc1:

conformer: shape | relative energy (kcal/mol)
1: F1-C2-C5-C6 168°; C7-C8-C9-C10 5°; C9-C10-C11-C12 180°; C11-C12-C13-C14 180°; C13-C14-S15-H26 -1° | 0.00
2: F1-C2-C5-C6 -18°; C7-C8-C9-C10 8°; C9-C10-C11-C12 -179°; C11-C12-C13-C14 180°; C13-C14-S15-H26 -174° | 0.26
3: F1-C2-C5-C6 -20°; C7-C8-C9-C10 6°; C9-C10-C11-C12 -174°; C11-C12-C13-C14 40°; C13-C14-S15-H26 -155° | 2.96
4: F1-C2-C5-C6 66°; C7-C8-C9-C10 180°; C9-C10-C11-C12 -174°; C11-C12-C13-C14 40°; C13-C14-S15-H26 5° | 2.98
5: F1-C2-C5-C6 170°; C7-C8-C9-C10 -163°; C9-C10-C11-C12 38°; C11-C12-C13-C14 -175°; C13-C14-S15-H26 0° | 3.25

CS(=O)(=O)C/N=C/CC(=O)O:

1: C1-S2-C5-N6 -60°; S2-C5-N6-C7 -102°; N6-C7-C8-C9 129°; C7-C8-C9-O10 5°; C8-C9-O11-H20 -180° | 0.00
2: C1-S2-C5-N6 61°; S2-C5-N6-C7 89°; N6-C7-C8-C9 -6°; C7-C8-C9-O10 -176°; C8-C9-O11-H20 -2°; hydrogen bond O11-H···N6 1.75 Å | 0.65
3: C1-S2-C5-N6 -60°; S2-C5-N6-C7 -97°; N6-C7-C8-C9 125°; C7-C8-C9-O10 -139°; C8-C9-O11-H20 178° | 0.93
4: C1-S2-C5-N6 59°; S2-C5-N6-C7 95°; N6-C7-C8-C9 115°; C7-C8-C9-O10 -125°; C8-C9-O11-H20 -178° | 1.00